Conformers, computed (gas phase, atoms numbered as in the SMILES, hydrogens last, from a machine-learned potential, ±0.004 eV)

c1ccc(-c2cccc(C3CCC3)c2)cc1:

conformer: shape | relative energy (eV)
1: C3-C4-C5-C6 -39°; C8-C9-C10-C11 123° | 0.000
2: C3-C4-C5-C6 141°; C8-C9-C10-C11 -54° | 0.002
3: C3-C4-C5-C6 -40°; C8-C9-C10-C11 -147° | 0.006
4: C3-C4-C5-C6 -143°; C8-C9-C10-C11 -162° | 0.012
5: C3-C4-C5-C6 -140°; C8-C9-C10-C11 168° | 0.065

c1ccc(-c2cccc([C@H]3CO3)c2)cc1:

1: C3-C4-C5-C6 141°; C8-C9-C10-C11 129° | 0.000
2: C3-C4-C5-C6 -39°; C8-C9-C10-C11 -49° | 0.007
3: C3-C4-C5-C6 -143°; C8-C9-C10-C11 -47° | 0.007
4: C3-C4-C5-C6 -141°; C8-C9-C10-C11 132° | 0.009

c1ccc(Oc2cccc(C3CCC3)c2)cc1:

1: C3-C4-O5-C6 40°; C4-O5-C6-C7 -143°; C9-C10-C11-C12 -124° | 0.000
2: C3-C4-O5-C6 -37°; C4-O5-C6-C7 -44°; C9-C10-C11-C12 -131° | 0.010
3: C3-C4-O5-C6 -143°; C4-O5-C6-C7 -143°; C9-C10-C11-C12 147° | 0.010
4: C3-C4-O5-C6 46°; C4-O5-C6-C7 -148°; C9-C10-C11-C12 -40° | 0.013
5: C3-C4-O5-C6 -125°; C4-O5-C6-C7 28°; C9-C10-C11-C12 -124° | 0.015

C#CCc1ccc(-c2ccc(C)cc2)cc1:

1: C2-C3-C4-C5 178°; C6-C7-C8-C9 141° | 0.000
2: C2-C3-C4-C5 -93°; C6-C7-C8-C9 -142° | 0.022

C#CCc1ccc(-c2ccc(N)cc2)cc1:

1: C2-C3-C4-C5 12°; C6-C7-C8-C9 -38°; C10-C11-N12-H24 -156° | 0.000
2: C2-C3-C4-C5 -80°; C6-C7-C8-C9 37°; C10-C11-N12-H24 157° | 0.020

C#CCc1ccc(-c2ccncc2)cc1:

1: C2-C3-C4-C5 116°; C6-C7-C8-C9 143° | 0.000
2: C2-C3-C4-C5 99°; C6-C7-C8-C9 37° | 0.004